**Computed geometry and vibrations of C[C@H]1C=C[C@H](C2CC2)C=C1, C10H14 (gas phase, Å, at the energy minimum)**

Frequencies (harmonic, cm-1): 42, 83, 148, 166, 243, 279, 282, 382, 415, 484, 491, 581, 628, 719, 752, 781, 804, 833, 880, 900, 928, 946, 957, 993, 997, 1015, 1047, 1054, 1072, 1078, 1106, 1139, 1148, 1167, 1187, 1202, 1219, 1223, 1287, 1320, 1349, 1378, 1403, 1408, 1414, 1449, 1473, 1501, 1507, 1515, 1684, 1732, 2973, 2989, 3032, 3110, 3117, 3139, 3142, 3143, 3143, 3159, 3165, 3167, 3226, 3239
Zero-point energy: 133.7 kcal/mol
Entropy at 298.15 K (vibrations below 60 cm^-1 counted as 60): 400.1 J/(mol K)
Rotational constants (GHz): 3.659, 0.755, 0.664

24
C[C@H]1C=C[C@H](C2CC2)C=C1
C 0.312 0.717 0.150
C -0.562 -0.011 1.128
H 1.234 -3.084 1.097
H 0.683 -4.099 -0.241
C 0.356 -3.415 0.543
H -1.529 -1.750 1.769
H -0.964 0.577 1.945
H 0.901 -2.066 -1.851
H 1.174 1.128 0.693
H 1.465 0.261 -1.675
H -0.294 -3.963 1.224
C -0.417 1.905 -0.445
C 0.820 -0.191 -0.930
H 1.450 3.036 -0.816
C 0.376 3.080 -0.936
H 0.068 3.235 1.259
C -0.376 -2.210 -0.056
C -0.456 3.199 0.314
H -1.242 -2.602 -0.604
H -1.304 1.647 -1.010
H -1.355 3.794 0.270
C -0.879 -1.302 1.025
H 0.039 3.595 -1.822
C 0.501 -1.482 -1.030